## Computed enthalpies of homolysis of CC(=O)Oc1cccc(C(=O)OCCN)c1 (isolated molecules, 298.15 K, from a machine-learned potential, ±0.6 kcal/mol)

bond: radicals formed; enthalpy of homolysis (kcal/mol)
C-H: CC(=O)Oc1[c]c(C(=O)OCCN)ccc1 + [H]; 114.6
C-H: CC(=O)Oc1cc[c]c(C(=O)OCCN)c1 + [H]; 114.1
C-H: CC(=O)Oc1[c]ccc(C(=O)OCCN)c1 + [H]; 113.7
C-H: CC(=O)Oc1c[c]cc(C(=O)OCCN)c1 + [H]; 113.1
C-C: CC(=O)Oc1c[c]ccc1 + NCCO[C]=O; 107.4
N-H: CC(=O)Oc1cccc(C(=O)OCC[NH])c1 + [H]; 100.7
C-O: CC(=O)Oc1cccc([C]=O)c1 + NCC[O]; 100.5
C-O: CC([O])=O + NCCOC(=O)c1c[c]ccc1; 99.9
C-H: [CH2]C(=O)Oc1cccc(C(=O)OCCN)c1 + [H]; 98.6
C-H: CC(=O)Oc1cccc(C(=O)O[CH]CN)c1 + [H]; 98.0
C-C: [CH3] + NCCOC(=O)c1cccc(O[C]=O)c1; 93.5
C-H: CC(=O)Oc1cccc(C(=O)OC[CH]N)c1 + [H]; 91.6
C-O: CC(=O)Oc1cccc(C([O])=O)c1 + [CH2]CN; 90.7
C-N: [CH2]COC(=O)c1cccc(OC(C)=O)c1 + [NH2]; 87.2
C-C: [CH2]OC(=O)c1cccc(OC(C)=O)c1 + [CH2]N; 82.8
C-O: C[C]=O + NCCOC(=O)c1cccc([O])c1; 77.1